Computed dissociation curves (isolated molecules, molecules kept rigid in the shapes that they have in contact, zero with the same shapes far apart, ±0.1 kcal/mol)

CSSCC#N and bromomethane, CBr, S···Br

distance (Å): energy (kcal/mol)
3.76: -4.8
3.96: -5.9
4.16: -6.2
4.36: -6.0
4.56: -5.5
4.86: -4.7
5.16: -3.8
5.66: -2.7
6.16: -1.8
7.16: -0.9
8.16: -0.5
10.16: -0.2

NCC(F)(F)F and hydrogen bromide, Br, N···Br

2.82: -3.0
3.02: -6.9
3.22: -7.8
3.42: -7.3
3.62: -6.3
3.92: -4.7
4.22: -3.4
4.72: -1.9
5.22: -1.1
6.22: -0.4
7.22: -0.1
9.22: 0.0

COCC[P@@H]F and formamide, NC=O, P···N

3.07: -5.3
3.27: -6.7
3.47: -7.0
3.67: -6.8
3.87: -6.2
4.17: -5.0
4.47: -3.9
4.97: -2.4
5.47: -1.5
6.47: -0.6
7.47: -0.3
9.47: -0.1